Calculated geometry (gas phase, Å, at the energy minimum):

C=C[C@@H](Cc1ccccc1)N/C=C/P(C)C, C14H20NP

36
C=C[C@@H](Cc1ccccc1)N/C=C/P(C)C
H 2.622 -1.876 -1.557
H -0.172 0.539 -1.368
H 0.817 -0.463 -2.424
C -1.276 4.133 0.546
C 1.051 4.467 2.023
H -1.662 5.092 0.893
C -2.540 -3.607 -1.009
H -1.270 -4.723 -2.332
N 0.876 -0.451 0.983
C 2.681 -2.547 0.418
H -2.121 3.516 0.243
P -0.368 3.301 1.913
C 0.327 -0.426 -1.449
H 0.918 2.151 0.079
C 0.389 1.946 1.007
C 0.307 0.691 1.492
H 0.360 -2.897 -2.610
H -3.603 -2.243 0.262
H 0.436 -1.307 1.280
C 1.420 -0.498 -0.353
C -0.685 -1.529 -1.330
C -2.734 -2.392 -0.362
H 2.394 -2.408 1.450
H -1.972 -0.411 -0.029
H 1.532 4.611 1.054
C -0.505 -2.752 -1.976
H -0.634 4.305 -0.320
C -1.813 -1.361 -0.524
H -3.255 -4.408 -0.889
H 2.052 0.388 -0.474
H 1.784 4.080 2.729
H 3.313 -3.391 0.185
C -1.423 -3.784 -1.820
C 2.292 -1.706 -0.538
H -0.237 0.525 2.416
H 0.700 5.433 2.389

Rotational constants (GHz): 0.771, 0.237, 0.200

O=C(N[C@@H]1C[C@@H]2CCC[C@@H]2N1)N1CCCc2ccccc21, C17H23N3O

44
O=C(N[C@@H]1C[C@@H]2CCC[C@@H]2N1)N1CCCc2ccccc21
H -2.276 1.540 -0.303
C -1.359 -0.341 1.257
H 1.007 -0.618 3.106
H 1.146 2.285 -3.245
C 0.422 3.103 -3.253
C -0.330 -2.579 1.030
H 2.389 -4.575 1.245
C 1.055 4.342 -2.621
N -1.130 -0.140 -0.080
H -0.565 -4.369 -1.845
H -1.421 -0.853 3.654
C 1.049 3.999 -1.130
H 2.438 -2.549 2.844
C -0.300 3.303 -0.912
H 0.103 3.256 -4.283
C 0.637 -1.555 3.528
H 0.804 -1.517 4.605
H 1.191 4.867 -0.487
H 1.537 -5.341 -0.940
H -0.209 0.671 -2.356
H -0.395 -0.687 -0.501
H -0.409 2.308 0.904
H 0.426 5.216 -2.808
H -1.934 0.943 -2.639
C -0.837 -3.044 -0.190
H -1.040 4.020 -0.539
O -1.853 0.527 1.962
H -1.763 -2.633 -0.563
H 2.050 4.563 -3.006
N -1.028 -1.590 1.768
H -1.247 -2.614 3.563
C 1.009 -4.574 -0.393
C -1.066 1.292 -2.084
C -0.846 -1.661 3.214
C -0.164 -4.023 -0.903
C -1.271 1.205 -0.578
C 0.834 -3.144 1.565
H -1.633 3.306 -2.635
H 1.261 -3.609 3.585
H 1.840 3.280 -0.911
C 1.368 -2.747 2.921
C -0.740 2.771 -2.310
C 1.486 -4.140 0.834
N -0.237 2.106 -0.073

Rotational constants (GHz): 0.557, 0.169, 0.152

O=C(N[C@@H]1C[C@@H]2CCC[C@H]2N1)N1CCCc2ccccc21, C17H23N3O

44
O=C(N[C@@H]1C[C@@H]2CCC[C@H]2N1)N1CCCc2ccccc21
H 0.988 0.029 0.344
C -1.334 -3.669 0.554
C 1.500 2.437 -0.253
C -0.692 2.391 -1.133
C 0.263 -3.388 -1.328
C -1.828 3.316 -1.512
C 0.819 -2.331 0.784
H -0.107 5.065 0.778
C -1.885 4.265 -0.276
H -2.037 5.296 -0.591
C 0.312 3.349 -0.530
N 0.141 1.696 -2.091
H -2.778 2.814 -1.690
C 0.627 -2.433 3.568
H 1.435 2.007 0.749
H 0.586 4.034 -1.338
H -1.050 1.722 -0.328
H -0.260 0.883 -2.538
H -1.558 3.864 -2.415
H 2.465 2.930 -0.337
N 0.932 -2.296 -0.628
H -1.240 -4.744 0.730
C 1.726 -1.823 2.969
H -1.630 -2.421 -1.193
H -0.662 3.510 1.389
H -2.719 4.008 0.374
H -1.754 -4.147 -1.509
H -2.322 -3.384 0.920
N 1.226 0.034 -0.632
H 2.696 -1.351 1.113
H 2.511 -1.394 3.575
C 1.829 -1.789 1.588
C -0.274 -2.975 1.377
H 0.541 -2.470 4.645
H 0.409 -3.231 -2.390
O 1.068 -1.108 -2.575
C -0.348 -3.013 2.771
C 1.075 -1.112 -1.352
H -1.194 -3.508 3.230
H 0.743 -4.325 -1.038
C -0.527 4.105 0.484
C -1.207 -3.396 -0.940
H 2.179 1.239 -2.003
C 1.334 1.316 -1.323

Rotational constants (GHz): 0.489, 0.193, 0.173

O=C(N[C@@H]1C[C@H]2CCC[C@@H]2N1)N1CCCc2ccccc21, C17H23N3O

44
O=C(N[C@@H]1C[C@H]2CCC[C@@H]2N1)N1CCCc2ccccc21
C 2.878 1.442 1.344
C 4.176 1.829 -0.583
H -0.010 -1.241 -1.381
H 5.844 1.497 0.809
H -4.307 -0.902 1.104
C 2.750 1.528 -0.161
H -5.099 -2.282 0.341
C -0.768 -1.873 -0.942
H 1.315 1.451 2.703
H -1.338 -5.111 -0.107
C 5.006 0.937 0.396
N 1.515 1.141 1.764
H -3.906 1.304 -0.408
H 2.490 0.520 -0.507
C -1.404 1.082 -0.371
C -4.336 -1.517 0.200
C -3.624 0.500 -1.085
H 5.426 0.077 -0.122
H 4.402 2.886 -0.425
C -4.637 -0.632 -1.007
H -3.591 0.927 -2.088
H 1.026 2.395 -1.265
C -2.756 -3.510 0.093
C -1.991 -1.320 -0.558
H -3.545 -4.146 0.475
H 4.495 0.505 2.507
N -0.234 0.742 0.240
O -1.691 2.247 -0.613
H -4.598 -1.248 -1.907
H -0.123 -0.162 0.667
H 0.424 -3.645 -1.053
H 1.765 3.442 -0.042
C -3.001 -2.150 -0.051
H -5.634 -0.196 -0.951
H 3.678 -0.542 1.344
H 4.384 1.598 -1.626
H 3.200 2.431 1.705
N -2.276 0.055 -0.698
C -1.520 -4.054 -0.239
C -0.531 -3.231 -0.763
C 0.615 1.792 0.790
C 1.524 2.407 -0.299
C 4.032 0.474 1.522
H -0.021 2.549 1.249

Rotational constants (GHz): 0.589, 0.175, 0.147

N#CCC=C=CN, C5H6N2

13
N#CCC=C=CN
H -2.353 1.118 0.814
H 0.045 -1.845 -0.826
C -1.168 1.253 -0.826
H -1.038 1.849 -1.720
N 1.813 -2.432 2.241
H 1.843 0.248 0.577
H -2.888 2.193 -0.331
C 1.678 -0.767 0.221
C -0.438 0.175 -0.660
C 0.338 -0.861 -0.475
N -2.079 1.777 0.102
H 2.483 -1.016 -0.472
C 1.763 -1.691 1.355

Rotational constants (GHz): 7.608, 1.067, 0.986

FCCC(=S)OCF, C4H6F2OS

14
FCCC(=S)OCF
H -0.140 1.490 -1.549
C 0.435 0.888 -0.845
O -0.174 -1.271 -0.200
H -0.323 -3.131 0.496
H 1.125 0.256 -1.401
F -2.059 -2.511 -0.264
F 2.003 1.075 0.915
C -0.521 0.024 -0.067
H 0.533 2.421 0.668
H 1.862 2.467 -0.525
H -1.242 -1.884 1.445
C -0.941 -2.241 0.464
S -1.764 0.596 0.803
C 1.207 1.822 0.059

Rotational constants (GHz): 2.862, 0.995, 0.852